**Enthalpies of isomers, calculated (isolated molecules, 298.15 K, ±0.2 kcal/mol)**

C9H12OS:

isomer	enthalpy above the lowest of these (kcal/mol)
C#CC/C=C/[C@@H](OC=C)SC	0.0
C#CC/C=C\[C@@H](OC=C)SC	2.2

C4H9NOS:

isomer	enthalpy above the lowest of these (kcal/mol)
N[C@@H]1C[C@@H](S)CO1	0.0
N[C@@H]1C[C@H](S)CO1	0.0

C7H11Cl:

isomer	enthalpy above the lowest of these (kcal/mol)
C=C(/C=C/CCl)CC	0.0
C=C(/C=C\CCl)CC	2.9

C8H9NO2S:

isomer	enthalpy above the lowest of these (kcal/mol)
CC#C[C@@H]1C(=O)NC(=O)[C@H]1SC	0.0
CC#C[C@@H]1C(=O)NC(=O)[C@@H]1SC	0.9

C7H14N2O:

isomer	enthalpy above the lowest of these (kcal/mol)
CC(=O)C/C=N/CN(C)C	0.0
CC(=O)C/C=N\CN(C)C	2.6

C7H13NO2:

isomer	enthalpy above the lowest of these (kcal/mol)
NC(=O)[C@@H]1CCC[C@H]1CO	0.0
NC(=O)[C@@H]1CCC[C@@H]1CO	1.9